# Geometry, calculated (gas phase, Å, at the energy minimum)

34
C13H18N2O
C -1.680 0.910 0.359
H 3.299 2.114 -0.536
H 1.006 1.741 -2.091
C -1.119 -1.357 0.554
C -0.575 -0.323 -2.882
C 3.098 1.179 -2.509
N -0.819 -1.412 -0.741
H -1.073 0.496 -3.405
N -1.389 0.889 -0.944
H -0.263 -1.421 3.314
H -0.998 -2.281 1.108
C 0.924 -0.142 -3.098
H 4.301 0.657 -0.663
H 0.144 0.294 3.286
C 3.378 1.128 -0.991
H -0.890 -0.351 4.566
H -0.860 -1.271 -3.328
H 3.308 2.106 -3.037
H 2.248 -0.748 -0.842
C -1.889 -0.146 2.657
C -3.015 -1.116 3.009
H -2.713 -2.146 2.821
H 3.560 0.348 -3.038
H -2.025 1.859 0.758
C 2.071 0.326 -0.814
H -3.273 -1.032 4.065
O 1.506 -0.778 -3.947
C -1.561 -0.197 1.187
C 1.625 0.851 -2.214
H -3.909 -0.915 2.420
H -2.234 0.869 2.873
H 1.431 0.564 0.033
C -0.649 -0.419 3.506
C -0.966 -0.277 -1.436
SMILES: CC(C)c1cnc(CC(=O)C2CCC2)nc1

22
C4H7BClN5O4
N 1.361 2.934 1.159
N 1.385 -2.773 2.044
H 2.124 3.372 1.638
O 0.464 1.214 0.045
O -0.288 -0.736 -1.100
H -2.973 -1.207 -2.908
H -0.246 0.949 -2.306
C -0.823 0.038 -2.179
H 0.424 3.120 1.458
H -2.801 -1.396 -1.147
O -2.123 0.408 -1.925
N 0.941 -2.346 0.902
H -0.749 -0.609 -3.054
H -4.019 -0.282 -1.807
C -3.024 -0.691 -1.946
O 2.709 1.313 0.287
Cl 2.085 -1.719 4.409
C 1.629 1.780 0.516
N 1.207 -0.550 2.196
B 0.342 -0.140 -0.087
N 0.839 -1.017 0.995
C 1.535 -1.662 2.812
SMILES: COCOB(OC(N)=O)n1nnc(Cl)n1